Electron affinities of radicals (computed, gas phase, 298.15 K, from a machine-learned potential, ±0.02 eV):

radical: anion; electron affinity (eV)
- O=C(OCC1CC1)[C](O)F: O=C(OCC1CC1)[C-](O)F; 1.315
- [O]C(F)C(=O)OCC1CC1: O=C(OCC1CC1)C([O-])F; 3.145